Acidities of CSN1CCC(c2ccccc2)CC1=O (computed, isolated molecules, 298.15 K, ±3 kJ/mol)

ion formed: atom | deprotonation enthalpy (kJ/mol)
- CSN1CCC(c2ccccc2)[CH-]C1=O: C | 1524.6